Acidities (computed, gas phase, 298.15 K, ±0.5 kcal/mol)

**CON1CCC(NC(C)=O)C1**

ion formed: atom, deprotonation enthalpy (kcal/mol)
- CON1CCC([N-]C(C)=O)C1: N, 357.1
- [CH2-]C(=O)NC1CCN(OC)C1: C, 376.2

**CON1CCC(O)C1**

- CON1CCC([O-])C1: O, 373.0